**Bonds broken and formed, calculated (isolated molecules, 298.15 K, bond dissociation enthalpies in kJ/mol, ±2 kJ/mol)**

CSC(C)CCS + BrBr (bromine) -> CSC(C)CBr + SCBr; broken C-C in CSC(C)CCS 346.8, Br-Br in BrBr (bromine) 192.5; formed C-Br in CSC(C)CBr 296.0, C-Br in SCBr 260.7; ΔH 539.3 - 556.7 = -17.4 kJ/mol